A distorted molecule, calculated positions (Å) and forces (meV/Å, ±9). Atoms in the order of the SMILES, hydrogens last

## CCC(C)(C)P(C)C

Energy above the relaxed shape: 5454 meV

C1: at (2.193, -0.894, -1.120); force (5160, -2275, 5343)
C2: at (1.103, -1.274, -0.211); force (663, -2267, 2882)
C3: at (0.327, -0.226, 0.407); force (-3691, 867, 843)
C4: at (1.067, 0.627, 1.389); force (475, 4473, -1543)
C5: at (-0.797, -0.857, 1.176); force (-2462, 796, 652)
P6: at (-0.379, 0.792, -0.976); force (-1063, 2873, 1339)
C7: at (-1.592, 1.925, 0.095); force (7006, 3946, -8061)
C8: at (-1.714, -0.120, -1.921); force (6038, -8690, 11181)
H9: at (2.912, -0.212, -0.328); force (-893, -2194, -2322)
H10: at (2.098, -0.207, -1.836); force (-1358, 2188, -3083)
H11: at (2.674, -1.895, -1.474); force (-228, 2183, 468)
H12: at (1.282, -1.916, 0.829); force (1025, 837, -2869)
H13: at (0.489, -1.918, -0.752); force (-1665, -1197, -800)
H14: at (0.607, 1.476, 2.070); force (40, -2393, -1255)
H15: at (1.791, 0.078, 1.893); force (1073, -1134, 1312)
H16: at (1.653, 1.291, 0.705); force (230, -147, 649)
H17: at (-1.420, -0.041, 1.725); force (136, -1048, -1921)
H18: at (-1.351, -1.629, 0.567); force (85, 1006, 856)
H19: at (-0.547, -1.273, 2.119); force (1326, -1388, 643)
H20: at (-1.886, 2.550, -0.967); force (240, -1119, 3013)
H21: at (-1.065, 2.666, 0.689); force (274, -97, -63)
H22: at (-2.393, 1.679, 0.518); force (-6482, -2918, 3280)
H23: at (-1.116, -0.983, -2.234); force (-666, 109, -871)
H24: at (-2.054, 0.451, -2.513); force (-4882, 7187, -8065)
H25: at (-2.300, -0.489, -1.031); force (-380, 400, -1607)